## Computed torsional profiles (isolated molecules, the rest relaxed at each angle, atoms numbered as in the SMILES, hydrogens last, ±0.004 eV)

### O=C=C/C=C/[N+](=O)[O-]

| C4-C5-N6-O7 angle (degrees) | energy (eV) |
| --- | --- |
| 0 | 0.000 |
| 60 | 0.209 |
| 120 | 0.207 |
| 180 | 0.000 |
| 240 | 0.207 |
| 300 | 0.209 |

### CC[C@@H]1CCCC1=O

| C1-C2-C3-C4 angle (degrees) | energy (eV) |
| --- | --- |
| 0 | 0.168 |
| 60 | 0.017 |
| 120 | 0.220 |
| 180 | 0.053 |
| 240 | 0.105 |
| 300 | 0.000 |

### CC(=O)Nc1ccco1

| C2-N4-C5-C6 angle (degrees) | energy (eV) |
| --- | --- |
| 0 | 0.052 |
| 60 | 0.024 |
| 120 | 0.005 |
| 180 | 0.106 |
| 240 | 0.005 |
| 300 | 0.024 |

### C[Si](C)(C)[C@@H]1C(=O)NC(=O)[C@@H]1O

| C1-Si2-C5-C6 angle (degrees) | energy (eV) |
| --- | --- |
| 0 | 0.193 |
| 60 | 0.000 |
| 120 | 0.193 |
| 180 | 0.001 |
| 240 | 0.192 |
| 300 | 0.000 |

### C[S@@](=O)[C@@H]1CCO1

| C1-S2-C4-C5 angle (degrees) | energy (eV) |
| --- | --- |
| 0 | 0.430 |
| 60 | 0.117 |
| 120 | 0.174 |
| 180 | 0.017 |
| 240 | 0.126 |
| 300 | 0.065 |